## Acidities (computed, isolated molecules, 298.15 K, ±3 kJ/mol)

### COC(=O)c1cccc(NC(=O)CC(C)C)c1

ion formed	atom	deprotonation enthalpy (kJ/mol)
COC(=O)c1cccc([N-]C(=O)CC(C)C)c1	N	1436.6
COC(=O)c1cccc(NC(=O)[CH-]C(C)C)c1	C	1518.0

### COC(=O)c1cccc(NC(=O)CC(F)(F)F)c1

ion formed	atom	deprotonation enthalpy (kJ/mol)
COC(=O)c1cccc([N-]C(=O)CC(F)(F)F)c1	N	1405.1
COC(=O)c1cccc(NC(=O)[CH-]C(F)(F)F)c1	C	1450.6